# Reaction thermochemistry, computed (gas phase, 298.15 K, ±0.7 kcal/mol)

{"reaction": "ethane (CC) + CC(C)N1CCC(N)CC1 = CC(C)(C)N1CCC(N)CC1 + methane (C)", "heat_of_reaction_kcal_per_mol": -3.3}
{"reaction": "CC(C)(C)N1CC=CCC1 + water (O) = CC(C)(C)N1CCC(O)CC1", "heat_of_reaction_kcal_per_mol": -10.7}